## Conformers (calculated, gas phase, atoms numbered as in the SMILES, hydrogens last, ±0.4 kJ/mol)

### C[P@](CC(N)=O)[C@H]1C[C@@H]1N[C@H](O)Oc1nc(B(O)O)n(C#N)n1

conformer: shape, relative energy (kJ/mol)
1: C1-P2-C3-C4 -40°; P2-C3-C4-N5 108°; C3-C4-N5-H29 -176°; C1-P2-C7-C8 -159°; C8-C9-N10-C11 -144°, 0.00
2: C1-P2-C3-C4 -172°; P2-C3-C4-N5 -59°; C3-C4-N5-H29 172°; C1-P2-C7-C8 -168°; C8-C9-N10-C11 -155°, 9.06
3: C1-P2-C3-C4 77°; P2-C3-C4-N5 -95°; C3-C4-N5-H29 -174°; C1-P2-C7-C8 -167°; C8-C9-N10-C11 82°; hydrogen bond O12-H···N15 2.11 Å, 14.80
4: C1-P2-C3-C4 73°; P2-C3-C4-N5 -100°; C3-C4-N5-H29 -11°; C1-P2-C7-C8 -159°; C8-C9-N10-C11 -152°; hydrogen bond O12-H···N15 2.19 Å, 16.55
5: C1-P2-C3-C4 -56°; P2-C3-C4-N5 -99°; C3-C4-N5-H29 12°; C1-P2-C7-C8 -172°; C8-C9-N10-C11 86°, 19.47

### C[P@](CC(N)=O)[C@H]1C[C@@H]1N[C@@H](O)Oc1nc(B(O)O)n(C#N)n1

1: C1-P2-C3-C4 -68°; P2-C3-C4-N5 -107°; C3-C4-N5-H29 -2°; C1-P2-C7-C8 -152°; C8-C9-N10-C11 -165°, 0.00
2: C1-P2-C3-C4 -67°; P2-C3-C4-N5 -112°; C3-C4-N5-H29 -13°; C1-P2-C7-C8 -60°; C8-C9-N10-C11 -159°; hydrogen bond N5-H···N23 2.26 Å, 5.20
3: C1-P2-C3-C4 67°; P2-C3-C4-N5 63°; C3-C4-N5-H29 -171°; C1-P2-C7-C8 -162°; C8-C9-N10-C11 -155°, 21.06
4: C1-P2-C3-C4 -170°; P2-C3-C4-N5 162°; C3-C4-N5-H29 -171°; C1-P2-C7-C8 27°; C8-C9-N10-C11 -143°; hydrogen bond N5-H···N23 2.19 Å; hydrogen bond O12-H···N15 2.27 Å, 22.34
5: C1-P2-C3-C4 77°; P2-C3-C4-N5 -95°; C3-C4-N5-H29 -175°; C1-P2-C7-C8 -160°; C8-C9-N10-C11 -146°; hydrogen bond O12-H···N15 2.07 Å, 23.90

### C[P@](CC(N)=O)[C@H]1CCC[C@](C(=O)C(N)=O)([Si](C)(C)C)C1

1: C1-P2-C3-C4 -166°; P2-C3-C4-N5 -55°; C3-C4-N5-H27 15°; C1-P2-C7-C8 73°; C10-C11-C12-O13 166°; hydrogen bond N15-H···O6 2.02 Å, 0.00
2: C1-P2-C3-C4 78°; P2-C3-C4-N5 165°; C3-C4-N5-H27 7°; C1-P2-C7-C8 173°; C10-C11-C12-O13 165°; P2 on C7 axial; C12 on C11 axial; Si17 on C11 equatorial, 8.71
3: C1-P2-C3-C4 -166°; P2-C3-C4-N5 -58°; C3-C4-N5-H27 174°; C1-P2-C7-C8 -75°; C10-C11-C12-O13 -21°, 11.59
4: C1-P2-C3-C4 -55°; P2-C3-C4-N5 -101°; C3-C4-N5-H27 177°; C1-P2-C7-C8 167°; C10-C11-C12-O13 158°, 11.86
5: C1-P2-C3-C4 -174°; P2-C3-C4-N5 -52°; C3-C4-N5-H27 14°; C1-P2-C7-C8 -81°; C10-C11-C12-O13 -22°, 11.87

### C[P@](CC(N)=O)[C@H]1CCC[C@@](C(=O)C(N)=O)([Si](C)(C)C)C1

1: C1-P2-C3-C4 176°; P2-C3-C4-N5 -90°; C3-C4-N5-H27 12°; C1-P2-C7-C8 -103°; C10-C11-C12-O13 11°; P2 on C7 equatorial; C12 on C11 axial; Si17 on C11 equatorial; hydrogen bond N15-H···O6 1.96 Å, 0.00
2: C1-P2-C3-C4 -54°; P2-C3-C4-N5 -101°; C3-C4-N5-H27 -174°; C1-P2-C7-C8 173°; C10-C11-C12-O13 -137°; P2 on C7 equatorial; C12 on C11 axial; Si17 on C11 equatorial, 0.73
3: C1-P2-C3-C4 -161°; P2-C3-C4-N5 -49°; C3-C4-N5-H27 15°; C1-P2-C7-C8 -70°; C10-C11-C12-O13 44°; P2 on C7 equatorial; C12 on C11 axial; Si17 on C11 equatorial; hydrogen bond N15-H···O6 2.19 Å, 6.38
4: C1-P2-C3-C4 177°; P2-C3-C4-N5 -41°; C3-C4-N5-H27 178°; C1-P2-C7-C8 -88°; C10-C11-C12-O13 24°, 17.02

### C[P@](CC(N)=O)[C@@H]1CCC[C@](C(=O)C(N)=O)([Si](C)(C)C)C1

1: C1-P2-C3-C4 -38°; P2-C3-C4-N5 -91°; C3-C4-N5-H27 7°; C1-P2-C7-C8 -65°; C10-C11-C12-O13 147°; P2 on C7 equatorial; C12 on C11 axial; Si17 on C11 equatorial; hydrogen bond N5-H···O13 2.07 Å, 0.00
2: C1-P2-C3-C4 65°; P2-C3-C4-N5 61°; C3-C4-N5-H27 -18°; C1-P2-C7-C8 -66°; C10-C11-C12-O13 136°; P2 on C7 equatorial; C12 on C11 axial; Si17 on C11 equatorial, 10.51
3: C1-P2-C3-C4 177°; P2-C3-C4-N5 -101°; C3-C4-N5-H27 6°; C1-P2-C7-C8 30°; C10-C11-C12-O13 -18°; P2 on C7 equatorial; C12 on C11 axial; Si17 on C11 equatorial; hydrogen bond N15-H···O6 2.14 Å, 13.63
4: C1-P2-C3-C4 -165°; P2-C3-C4-N5 -59°; C3-C4-N5-H27 18°; C1-P2-C7-C8 41°; C10-C11-C12-O13 -29°; P2 on C7 equatorial; C12 on C11 axial; Si17 on C11 equatorial, 14.74
5: C1-P2-C3-C4 -59°; P2-C3-C4-N5 84°; C3-C4-N5-H27 175°; C1-P2-C7-C8 163°; C10-C11-C12-O13 -27°; P2 on C7 equatorial; C12 on C11 axial; Si17 on C11 equatorial, 14.82

### C[P@](CC(N)=O)[C@@H]1CCC[C@@](C(=O)C(N)=O)([Si](C)(C)C)C1

1: C1-P2-C3-C4 -175°; P2-C3-C4-N5 -54°; C3-C4-N5-H27 168°; C1-P2-C7-C8 -61°; C10-C11-C12-O13 23°, 0.00
2: C1-P2-C3-C4 -78°; P2-C3-C4-N5 -114°; C3-C4-N5-H27 172°; C1-P2-C7-C8 -72°; C10-C11-C12-O13 -157°, 1.81
3: C1-P2-C3-C4 -72°; P2-C3-C4-N5 77°; C3-C4-N5-H27 -10°; C1-P2-C7-C8 157°; C10-C11-C12-O13 -169°; hydrogen bond N15-H···O6 2.02 Å, 7.64
4: C1-P2-C3-C4 -169°; P2-C3-C4-N5 -64°; C3-C4-N5-H27 17°; C1-P2-C7-C8 58°; C10-C11-C12-O13 25°, 7.74
5: C1-P2-C3-C4 73°; P2-C3-C4-N5 58°; C3-C4-N5-H27 -172°; C1-P2-C7-C8 -178°; C10-C11-C12-O13 -145°; P2 on C7 equatorial; C12 on C11 equatorial; Si17 on C11 axial, 7.81